# Conformers of O=C(O)CN(Oc1ccccc1)C(=O)O, computed (gas phase, atoms numbered as in the SMILES, hydrogens last, machine-learned potential, ±0.1 kcal/mol)

| conformer | shape | energy above the lowest (kcal/mol) |
| --- | --- | --- |
| 1 | O1-C2-O3-H16 1°; O1-C2-C4-N5 7°; C2-C4-N5-O6 68°; C4-N5-O6-C7 113°; N5-O6-C7-C8 6° | 0.00 |
| 2 | O1-C2-O3-H16 1°; O1-C2-C4-N5 7°; C2-C4-N5-O6 65°; C4-N5-O6-C7 103°; N5-O6-C7-C8 -169° | 0.22 |
| 3 | O1-C2-O3-H16 0°; O1-C2-C4-N5 158°; C2-C4-N5-O6 -59°; C4-N5-O6-C7 -111°; N5-O6-C7-C8 -6° | 0.83 |
| 4 | O1-C2-O3-H16 -1°; O1-C2-C4-N5 -14°; C2-C4-N5-O6 -81°; C4-N5-O6-C7 127°; N5-O6-C7-C8 173° | 1.09 |
| 5 | O1-C2-O3-H16 1°; O1-C2-C4-N5 14°; C2-C4-N5-O6 69°; C4-N5-O6-C7 120°; N5-O6-C7-C8 7° | 1.36 |